# Bond dissociation enthalpies (calculated, isolated molecules, 298.15 K, machine-learned potential, ±2 kJ/mol)

## COc1ccc(C(N)C(=O)NCC2CC2)cc1

| bond | radicals formed | bond dissociation enthalpy (kJ/mol) |
| --- | --- | --- |
| C-O | methyl radical, [CH3] + NC(C(=O)NCC1CC1)c1ccc([O])cc1 | 269 |
| C-C | COc1ccc([CH]N)cc1 + O=[C]NCC1CC1 | 301 |
| C-N | COc1ccc([CH]C(=O)NCC2CC2)cc1 + amino radical, [NH2] | 307 |
| C-H | COc1ccc([C](N)C(=O)NCC2CC2)cc1 + hydrogen atom, [H] | 325 |
| C-C | COc1cc[c]cc1 + N[CH]C(=O)NCC1CC1 | 367 |
| C-C | [CH2]NC(=O)C(N)c1ccc(OC)cc1 + [CH]1CC1 | 387 |
| C-H | COc1ccc(C(N)C(=O)N[CH]C2CC2)cc1 + hydrogen atom, [H] | 388 |
| C-N | COc1ccc(C(N)C([NH])=O)cc1 + [CH2]C1CC1 | 401 |
| C-H | [CH2]Oc1ccc(C(N)C(=O)NCC2CC2)cc1 + hydrogen atom, [H] | 408 |
| C-N | COc1ccc(C(N)[C]=O)cc1 + [NH]CC1CC1 | 417 |
| N-H | COc1ccc(C([NH])C(=O)NCC2CC2)cc1 + hydrogen atom, [H] | 423 |
| C-O | methoxy radical, C[O] + NC(C(=O)NCC1CC1)c1cc[c]cc1 | 426 |
| C-H | COc1ccc(C(N)C(=O)NC[C]2CC2)cc1 + hydrogen atom, [H] | 446 |
| N-H | COc1ccc(C(N)C(=O)[N]CC2CC2)cc1 + hydrogen atom, [H] | 454 |
| C-H | COc1ccc(C(N)C(=O)NCC2[CH]C2)cc1 + hydrogen atom, [H] | 455 |
| C-H | COc1c[c]c(C(N)C(=O)NCC2CC2)cc1 + hydrogen atom, [H] | 470 |
| C-H | COc1[c]cc(C(N)C(=O)NCC2CC2)cc1 + hydrogen atom, [H] | 472 |

## O=C(C=CCO)C[N+](=O)[O-]

| bond | radicals formed | bond dissociation enthalpy (kJ/mol) |
| --- | --- | --- |
| C-N | [CH2]C(=O)C=CCO + O=[N+][O-] | 215 |
| C-H | O=C(C=C[CH]O)C[N+](=O)[O-] + hydrogen atom, [H] | 282 |
| C-O | [CH2]C=CC(=O)C[N+](=O)[O-] + hydroxyl radical, [OH] | 316 |
| C-C | O=[C]C=CCO + [CH2][N+](=O)[O-] | 334 |
| C-H | O=C([CH][N+](=O)[O-])C=CCO + hydrogen atom, [H] | 408 |
| C-C | [CH]=CC(=O)C[N+](=O)[O-] + [CH2]O | 411 |
| C-C | O=[C]C[N+](=O)[O-] + [CH]=CCO | 412 |
| O-H | [O]CC=CC(=O)C[N+](=O)[O-] + hydrogen atom, [H] | 444 |
| C-H | O=C([C]=CCO)C[N+](=O)[O-] + hydrogen atom, [H] | 457 |
| C-H | O=C(C=[C]CO)C[N+](=O)[O-] + hydrogen atom, [H] | 458 |